Conformers of CC#Cc1nccc(-c2ccc(N)cc2)n1 (computed, gas phase, atoms numbered as in the SMILES, hydrogens last, machine-learned potential, ±0.1 kcal/mol):

conformer,shape,ΔE (kcal/mol)
1,C7-C8-C9-C10 16°; C11-C12-N13-H24 157°,0.00
2,C7-C8-C9-C10 -167°; C11-C12-N13-H24 157°,0.03